**Conformers (computed, gas phase, atoms numbered as in the SMILES, hydrogens last, machine-learned potential, ±0.1 kcal/mol)**

**CN(C)[C@H]1CCN(C(=O)O)C(=O)C1**

conformer	shape	ΔE (kcal/mol)
1	C1-N2-C4-C5 -175°; C6-N7-C8-O9 0°; N7-C8-O10-H25 2°; hydrogen bond O10-H···O12 1.59 Å	0.00
2	C1-N2-C4-C5 168°; C6-N7-C8-O9 1°; N7-C8-O10-H25 2°; hydrogen bond O10-H···O12 1.59 Å	0.65
3	C1-N2-C4-C5 -171°; C6-N7-C8-O9 1°; N7-C8-O10-H25 0°; hydrogen bond O10-H···O12 1.63 Å	1.13
4	C1-N2-C4-C5 -68°; C6-N7-C8-O9 2°; N7-C8-O10-H25 0°; hydrogen bond O10-H···O12 1.62 Å	1.42
5	C1-N2-C4-C5 73°; C6-N7-C8-O9 2°; N7-C8-O10-H25 1°; hydrogen bond O10-H···O12 1.62 Å	1.67

**CN(C)[C@H]1CCN(CN)C(=O)C1**

conformer	shape	ΔE (kcal/mol)
1	C1-N2-C4-C5 65°; C6-N7-C8-N9 -92°; N7-C8-N9-H26 -62°	0.00
2	C1-N2-C4-C5 64°; C6-N7-C8-N9 107°; N7-C8-N9-H26 -57°	0.16
3	C1-N2-C4-C5 -174°; C6-N7-C8-N9 -79°; N7-C8-N9-H26 165°	0.47
4	C1-N2-C4-C5 -177°; C6-N7-C8-N9 81°; N7-C8-N9-H26 -167°	0.75
5	C1-N2-C4-C5 -64°; C6-N7-C8-N9 83°; N7-C8-N9-H26 75°	1.16